Computed bond dissociation enthalpies (gas phase, 298.15 K, some bonds left out, machine-learned potential, ±0.5 kcal/mol):

NC(=O)c1cccc(Cl)c1Cc1ccccc1:

bond: radicals formed; bond dissociation enthalpy (kcal/mol)
C-N: [NH2] (amino radical) + O=[C]c1cccc(Cl)c1Cc1ccccc1; 97.9
C-C: N[C]=O + Clc1ccc[c]c1Cc1ccccc1; 99.3
C-Cl: NC(=O)c1ccc[c]c1Cc1ccccc1 + [Cl] (chlorine atom); 96.1
C-C: NC(=O)c1[c]c(Cl)ccc1 + [CH2]c1ccccc1 (benzyl radical); 90.3
C-C: [CH2]c1c(Cl)cccc1C(N)=O + [c]1ccccc1 (phenyl radical); 92.1
N-H: [NH]C(=O)c1cccc(Cl)c1Cc1ccccc1 + [H] (hydrogen atom); 112.0
C-H: NC(=O)c1[c]ccc(Cl)c1Cc1ccccc1 + [H] (hydrogen atom); 112.8
C-H: NC(=O)c1c[c]cc(Cl)c1Cc1ccccc1 + [H] (hydrogen atom); 113.2
C-H: NC(=O)c1cc[c]c(Cl)c1Cc1ccccc1 + [H] (hydrogen atom); 114.2
C-H: NC(=O)c1cccc(Cl)c1[CH]c1ccccc1 + [H] (hydrogen atom); 85.5
C-H: NC(=O)c1cccc(Cl)c1Cc1[c]cccc1 + [H] (hydrogen atom); 112.8
C-H: NC(=O)c1cccc(Cl)c1Cc1c[c]ccc1 + [H] (hydrogen atom); 112.4
C-H: NC(=O)c1cccc(Cl)c1Cc1cc[c]cc1 + [H] (hydrogen atom); 112.8

CSCC(CO)CO:

C-S: [CH3] (methyl radical) + OCC(CO)C[S]; 72.6
C-S: C[S] + [CH2]C(CO)CO; 72.7
C-C: [CH2]SC + OC[CH]CO; 82.1
C-C: CSC[CH]CO + [CH2]O; 84.1
C-O: [CH2]C(CO)CSC + [OH] (hydroxyl radical); 94.0
C-H: [CH2]SCC(CO)CO + [H] (hydrogen atom); 92.5
C-H: CS[CH]C(CO)CO + [H] (hydrogen atom); 92.3
C-H: CSC[C](CO)CO + [H] (hydrogen atom); 98.4
C-H: CSCC([CH]O)CO + [H] (hydrogen atom); 94.2
O-H: CSCC(C[O])CO + [H] (hydrogen atom); 105.3

CP(C)N(N)c1cc(S(N)(=O)=O)c2ccccc2c1:

C-P: [CH3] (methyl radical) + C[P]N(N)c1cc(S(N)(=O)=O)c2ccccc2c1; 72.8
N-P: C[P]C + N[N]c1cc(S(N)(=O)=O)c2ccccc2c1; 53.0
N-N: CP(C)[N]c1cc(S(N)(=O)=O)c2ccccc2c1 + [NH2] (amino radical); 50.5
C-N: CP(C)[N]N + NS(=O)(=O)c1c[c]cc2ccccc12; 84.0
C-S: CP(C)N(N)c1c[c]c2ccccc2c1 + N[S](=O)=O; 83.4
N-S: CP(C)N(N)c1cc([S](=O)=O)c2ccccc2c1 + [NH2] (amino radical); 76.4
C-H: [CH2]P(C)N(N)c1cc(S(N)(=O)=O)c2ccccc2c1 + [H] (hydrogen atom); 98.9
N-H: CP(C)N([NH])c1cc(S(N)(=O)=O)c2ccccc2c1 + [H] (hydrogen atom); 81.6
C-H: CP(C)N(N)c1[c]c(S(N)(=O)=O)c2ccccc2c1 + [H] (hydrogen atom); 112.0
N-H: CP(C)N(N)c1cc(S([NH])(=O)=O)c2ccccc2c1 + [H] (hydrogen atom); 105.6
C-H: CP(C)N(N)c1cc(S(N)(=O)=O)c2[c]cccc2c1 + [H] (hydrogen atom); 112.2
C-H: CP(C)N(N)c1cc(S(N)(=O)=O)c2c[c]ccc2c1 + [H] (hydrogen atom); 113.0
C-H: CP(C)N(N)c1cc(S(N)(=O)=O)c2cc[c]cc2c1 + [H] (hydrogen atom); 112.7
C-H: CP(C)N(N)c1cc(S(N)(=O)=O)c2ccc[c]c2c1 + [H] (hydrogen atom); 113.0
C-H: CP(C)N(N)c1[c]c2ccccc2c(S(N)(=O)=O)c1 + [H] (hydrogen atom); 112.4

Nc1ccc(S)o1:

C-N: [NH2] (amino radical) + Sc1cc[c]o1; 111.4
C-S: Nc1cc[c]o1 + [SH] (sulfanyl radical); 96.3
C-H: Nc1[c]cc(S)o1 + [H] (hydrogen atom); 120.5
C-H: Nc1c[c]c(S)o1 + [H] (hydrogen atom); 119.8
S-H: Nc1ccc([S])o1 + [H] (hydrogen atom); 67.6

C=Cc1csc(Cl)n1:

C-C: [CH]=C (vinyl radical) + Clc1n[c]cs1; 120.3
C-Cl: C=Cc1cs[c]n1 + [Cl] (chlorine atom); 92.9
C-H: [CH]=Cc1csc(Cl)n1 + [H] (hydrogen atom); 112.7
C-H: C=[C]c1csc(Cl)n1 + [H] (hydrogen atom); 110.6
C-H: C=Cc1[c]sc(Cl)n1 + [H] (hydrogen atom); 118.5

COC(=O)c1ccc(OC(C)=O)cc1C:

C-O: [CH3] (methyl radical) + CC(=O)Oc1ccc(C([O])=O)c(C)c1; 86.4
C-O: C[O] (methoxy radical) + CC(=O)Oc1ccc([C]=O)c(C)c1; 98.8
C-C: CO[C]=O + CC(=O)Oc1cc[c]c(C)c1; 106.8
C-O: COC(=O)c1cc[c]cc1C + CC([O])=O; 100.1
C-O: COC(=O)c1ccc([O])cc1C + C[C]=O (acetyl radical); 76.8
C-C: COC(=O)c1ccc(O[C]=O)cc1C + [CH3] (methyl radical); 93.0
C-C: COC(=O)c1[c]cc(OC(C)=O)cc1 + [CH3] (methyl radical); 102.9
C-H: [CH2]OC(=O)c1ccc(OC(C)=O)cc1C + [H] (hydrogen atom); 99.1
C-H: COC(=O)c1[c]cc(OC(C)=O)cc1C + [H] (hydrogen atom); 113.2
C-H: COC(=O)c1c[c]c(OC(C)=O)cc1C + [H] (hydrogen atom); 113.9
C-H: [CH2]C(=O)Oc1ccc(C(=O)OC)c(C)c1 + [H] (hydrogen atom); 98.5
C-H: COC(=O)c1ccc(OC(C)=O)[c]c1C + [H] (hydrogen atom); 113.5
C-H: [CH2]c1cc(OC(C)=O)ccc1C(=O)OC + [H] (hydrogen atom); 90.3